## Tautomeric equilibria (computed, gas phase, 298.15 K, machine-learned potential, ±3 kJ/mol)

| tautomer A | tautomer B | ΔH (A to B) (kJ/mol) | ΔG (A to B) (kJ/mol) | B at equilibrium (%) |
| --- | --- | --- | --- | --- |
| NC(=O)c1ccnc(Br)n1 | N=C(O)c1ccnc(Br)n1 | 50 | 52 | <1 |
| NC(=O)c1ccnc(Cc2ccccc2)n1 | N=C(O)c1ccnc(Cc2ccccc2)n1 | 48 | 51 | <1 |
| NC(=O)c1ccnc(Cc2ccccc2)n1 | N=C(O)C1=NC(=Cc2ccccc2)NC=C1 | 121 | 123 | <1 |
| NC(=O)c1ccnc(Cc2ccccc2)n1 | N=C(O)C1=CC=NC(=Cc2ccccc2)N1 | 145 | 145 | <1 |
| NC(=O)c1ccnc(Cc2ccccc2)n1 | NC(=O)C1=NC(=Cc2ccccc2)NC=C1 | 76 | 75 | <1 |
| NC(=O)c1ccnc([N+](=O)[O-])n1 | N=C(O)c1ccnc([N+](=O)[O-])n1 | 51 | 53 | <1 |
| NC(=O)c1nccc(C=O)n1 | N=C(O)c1nccc(C=O)n1 | 48 | 50 | <1 |
| NC(=O)c1nccc(Cc2ccccc2)n1 | N=C(O)C1=NC(=Cc2ccccc2)C=CN1 | 82 | 84 | <1 |
| NC(=O)c1nccc(Cc2ccccc2)n1 | NC(=O)C1=NC(=Cc2ccccc2)C=CN1 | 33 | 33 | <1 |
| NC(=O)c1nccc(Cc2ccccc2)n1 | NC(=O)C1=NC=CC(=Cc2ccccc2)N1 | 28 | 29 | <1 |
| NC(=O)c1nccc(Cc2ccccc2)n1 | N=C(O)c1nccc(Cc2ccccc2)n1 | 47 | 49 | <1 |
| NC(=O)c1nccc([N+](=O)[O-])n1 | N=C(O)c1nccc([N+](=O)[O-])n1 | 50 | 53 | <1 |
| NCc1ccnc(N)n1 | N=c1nccc(CN)[nH]1 | 66 | 66 | <1 |
| NCc1ccnc(N)n1 | N=c1nc(CN)cc[nH]1 | 66 | 64 | <1 |
| NCc1nccc(C(N)=O)n1 | N=C(O)c1ccnc(CN)n1 | 49 | 51 | <1 |